# Conformers, computed (gas phase, atoms numbered as in the SMILES, hydrogens last, machine-learned potential, ±0.004 eV)

## CSc1nccc([Si](C)(C)C)n1

conformer  shape                                relative energy (eV)
1          C1-S2-C3-N4 -1°; C6-C7-Si8-C9 120°   0.000
2          C1-S2-C3-N4 -180°; C6-C7-Si8-C9 -1°  0.000
3          C1-S2-C3-N4 0°; C6-C7-Si8-C9 180°    0.038
4          C1-S2-C3-N4 -180°; C6-C7-Si8-C9 60°  0.040

## O=C(O)C/C=C/C=C/c1ccncc1

conformer  shape                                                                                        relative energy (eV)
1          O1-C2-O3-H15 0°; O1-C2-C4-C5 16°; C2-C4-C5-C6 130°; C5-C6-C7-C8 -179°; C7-C8-C9-C10 9°       0.000
2          O1-C2-O3-H15 0°; O1-C2-C4-C5 128°; C2-C4-C5-C6 -117°; C5-C6-C7-C8 -180°; C7-C8-C9-C10 -173°  0.016
3          O1-C2-O3-H15 0°; O1-C2-C4-C5 -128°; C2-C4-C5-C6 120°; C5-C6-C7-C8 -177°; C7-C8-C9-C10 9°     0.017
4          O1-C2-O3-H15 1°; O1-C2-C4-C5 -88°; C2-C4-C5-C6 9°; C5-C6-C7-C8 -180°; C7-C8-C9-C10 1°        0.059
5          O1-C2-O3-H15 -1°; O1-C2-C4-C5 -24°; C2-C4-C5-C6 -6°; C5-C6-C7-C8 -180°; C7-C8-C9-C10 -5°     0.067

## O=C(O)C/C=C/C=C\c1ccncc1

conformer  shape                                                                                      relative energy (eV)
1          O1-C2-O3-H15 1°; O1-C2-C4-C5 15°; C2-C4-C5-C6 131°; C5-C6-C7-C8 176°; C7-C8-C9-C10 142°    0.000
2          O1-C2-O3-H15 1°; O1-C2-C4-C5 16°; C2-C4-C5-C6 134°; C5-C6-C7-C8 -174°; C7-C8-C9-C10 41°    0.001
3          O1-C2-O3-H15 1°; O1-C2-C4-C5 -123°; C2-C4-C5-C6 118°; C5-C6-C7-C8 -175°; C7-C8-C9-C10 40°  0.020
4          O1-C2-O3-H15 1°; O1-C2-C4-C5 17°; C2-C4-C5-C6 -110°; C5-C6-C7-C8 -37°; C7-C8-C9-C10 148°   0.140

## O=C(O)C/C=C\C=C\c1ccncc1

conformer  shape                                                                                      relative energy (eV)
1          O1-C2-O3-H15 1°; O1-C2-C4-C5 -100°; C2-C4-C5-C6 76°; C5-C6-C7-C8 180°; C7-C8-C9-C10 -14°   0.000
2          O1-C2-O3-H15 0°; O1-C2-C4-C5 11°; C2-C4-C5-C6 148°; C5-C6-C7-C8 180°; C7-C8-C9-C10 180°    0.011
3          O1-C2-O3-H15 -1°; O1-C2-C4-C5 104°; C2-C4-C5-C6 -102°; C5-C6-C7-C8 39°; C7-C8-C9-C10 179°  0.086